Computed positions (Å), relaxed molecules. Atoms in no particular order

21
C8H12S
S -0.214 -2.987 1.366
H 1.318 -1.223 1.999
C 0.480 -1.388 1.330
H 0.531 -4.786 2.694
C -0.950 1.890 -1.136
C 0.034 -0.396 0.541
C 0.634 0.922 0.542
C 0.212 1.952 -0.210
H -0.803 -0.571 -0.125
H -1.671 0.623 -2.825
H -1.828 3.136 -2.757
H 0.798 -3.253 3.538
C 0.870 -3.760 2.579
H -1.921 1.810 -0.661
H 1.899 -3.764 2.230
H 0.143 0.741 -2.681
H 0.735 2.898 -0.131
H 1.484 1.069 1.199
C -0.819 1.176 -2.459
H -0.015 3.237 -2.618
C -0.915 2.674 -2.415

Bonds of each atom but hydrogen, with their lengths:
S1: C3 1.743, C13 1.801
C3: S1 1.743, H2 1.085, C6 1.344
C5: C8 1.487, H14 1.084, C19 1.509, C21 1.501
C6: C3 1.344, C7 1.448, H9 1.084
C7: C6 1.448, C8 1.343, H18 1.084
C8: C5 1.487, C7 1.343, H17 1.084
C13: S1 1.801, H4 1.087, H12 1.087, H15 1.087
C19: C5 1.509, H10 1.080, H16 1.079, C21 1.502
C21: C5 1.501, H11 1.079, C19 1.502, H20 1.081

Double bonds: C3=C6, C7=C8

SMILES: CS/C=C/C=C\C1CC1

Atoms in the order of the SMILES: C13, S1, C3, C6, C7, C8, C5, C21, C19

---

14
C5H5N3O
C 1.044 -1.283 -0.715
H -2.228 1.261 -0.062
N 0.753 -0.819 1.313
N 1.939 -2.465 -2.832
C -0.021 0.059 0.641
C 0.132 -0.202 -0.702
N 1.422 -1.659 0.502
C 1.553 -1.953 -1.869
O -0.733 0.946 1.339
C -1.509 1.826 0.530
H -2.029 2.484 1.216
H -0.325 0.288 -1.541
H 0.864 -0.887 2.307
H -0.862 2.405 -0.127

Bonds of each atom but hydrogen, with their lengths:
C1: C6 1.414, N7 1.329, C8 1.428
N3: C5 1.350, N7 1.346, H13 1.002
N4: C8 1.157
C5: N3 1.350, C6 1.377, O9 1.335
C6: C1 1.414, C5 1.377, H12 1.074
N7: C1 1.329, N3 1.346
C8: C1 1.428, N4 1.157
O9: C5 1.335, C10 1.425
C10: H2 1.089, O9 1.425, H11 1.083, H14 1.089

Triple bond: N4#C8
Aromatic bonds: C1:C6, C1:N7, N3:C5, N3:N7, C5:C6

SMILES: COc1cc(C#N)n[nH]1

Atoms in the order of the SMILES: C10, O9, C5, C6, C1, C8, N4, N7, N3

---

22
C9H9FO3
C 1.570 0.800 -0.928
H 1.260 2.307 2.124
H -0.135 1.339 -2.111
C -2.285 -1.914 0.638
F -3.111 -2.653 1.394
C 0.360 0.438 -1.756
H -0.852 -3.491 0.476
H 0.689 -2.120 -0.924
C -0.249 -1.704 -0.582
C -1.098 -2.475 0.202
O 2.522 0.106 -0.728
O 2.479 2.416 0.453
H -2.055 1.154 -0.722
H 0.724 -0.129 -2.610
H -3.587 -0.222 0.680
C -2.651 -0.620 0.319
H 2.190 0.819 1.745
C -1.787 0.137 -0.466
H 3.029 2.268 2.356
C -0.586 -0.395 -0.926
C 2.201 1.908 1.749
O 1.368 2.033 -0.381

Bonds of each atom but hydrogen, with their lengths:
C1: C6 1.510, O11 1.195, O22 1.364
C4: F5 1.342, C10 1.383, C16 1.382
F5: C4 1.342
C6: C1 1.510, H3 1.088, H14 1.088, C20 1.509
C9: H8 1.082, C10 1.389, C20 1.395
C10: C4 1.383, H7 1.081, C9 1.389
O11: C1 1.195
O12: C21 1.419, O22 1.441
C16: C4 1.382, H15 1.079, C18 1.391
C18: H13 1.082, C16 1.391, C20 1.392
C20: C6 1.509, C9 1.395, C18 1.392
C21: H2 1.089, O12 1.419, H17 1.089, H19 1.088
O22: C1 1.364, O12 1.441

Double bond: C1=O11
Aromatic bonds: C4:C10, C4:C16, C9:C10, C9:C20, C16:C18, C18:C20

SMILES: COOC(=O)Cc1ccc(F)cc1

Atoms in the order of the SMILES: C21, O12, O22, C1, O11, C6, C20, C9, C10, C4, F5, C16, C18

---

26
C10H10FNO4
C 0.360 1.008 -0.950
C -1.753 -3.001 1.272
H -2.276 -3.595 2.013
H 3.574 2.124 -0.727
O -1.384 -0.784 0.581
H -1.119 2.391 -0.249
C 1.439 1.808 -0.579
O 0.350 0.038 2.312
F 4.158 0.115 -2.236
C 2.730 1.512 -1.006
H -2.114 -3.233 0.272
O -2.523 -1.074 2.504
H 1.274 2.669 0.054
O -0.362 2.089 2.245
C -1.398 0.585 0.819
C 0.591 -0.102 -1.764
C 2.917 0.406 -1.812
H -2.344 0.915 1.240
C -1.956 -1.551 1.564
C 1.871 -0.410 -2.204
H -0.687 -3.216 1.301
C -1.024 1.326 -0.453
H -0.239 -0.731 -2.056
N -0.375 0.918 1.899
H 2.065 -1.262 -2.838
H -1.774 1.060 -1.197

Bonds of each atom but hydrogen, with their lengths:
C1: C7 1.394, C16 1.396, C22 1.505
C2: H3 1.084, H11 1.088, C19 1.493, H21 1.088
O5: C15 1.390, C19 1.372
C7: C1 1.394, C10 1.392, H13 1.081
O8: N24 1.213
F9: C17 1.343
C10: H4 1.079, C7 1.392, C17 1.381
O12: C19 1.197
O14: N24 1.221
C15: O5 1.390, H18 1.087, C22 1.519, N24 1.524
C16: C1 1.396, C20 1.388, H23 1.082
C17: F9 1.343, C10 1.381, C20 1.383
C19: C2 1.493, O5 1.372, O12 1.197
C20: C16 1.388, C17 1.383, H25 1.080
C22: C1 1.505, H6 1.089, C15 1.519, H26 1.089
N24: O8 1.213, O14 1.221, C15 1.524

Double bonds: O12=C19, O14=N24
Aromatic bonds: C1:C7, C1:C16, C7:C10, C10:C17, C16:C20, C17:C20

SMILES: CC(=O)O[C@H](Cc1ccc(F)cc1)[N+](=O)[O-]

Atoms in the order of the SMILES: C2, C19, O12, O5, C15, C22, C1, C7, C10, C17, F9, C20, C16, N24, O14, O8